Bond strengths of COc1ccc(OC)c(C#N)n1 (calculated, gas phase, 298.15 K, ±0.5 kcal/mol):

| bond | radicals formed | bond dissociation enthalpy (kcal/mol) |
| --- | --- | --- |
| C-C | COc1[c]nc(OC)cc1 + [C]#N | 125.5 |
| C-H | COc1[c]cc(OC)c(C#N)n1 + [H] (hydrogen atom) | 114.5 |
| C-H | COc1c[c]c(OC)c(C#N)n1 + [H] (hydrogen atom) | 113.0 |
| C-O | C[O] (methoxy radical) + COc1cc[c]nc1C#N | 105.0 |
| C-O | COc1cc[c]c(C#N)n1 + C[O] (methoxy radical) | 102.0 |
| C-H | [CH2]Oc1ccc(OC)c(C#N)n1 + [H] (hydrogen atom) | 98.8 |
| C-H | [CH2]Oc1ccc(OC)nc1C#N + [H] (hydrogen atom) | 98.1 |
| C-O | [CH3] (methyl radical) + COc1ccc([O])nc1C#N | 70.8 |
| C-O | COc1ccc([O])c(C#N)n1 + [CH3] (methyl radical) | 62.2 |